Computed geometry and vibrations (isolated molecules, Å, at the energy minimum)

C[C@@H]1[C@H](C)c2cnnnc2[C@@H]1[Si](C)(C)C, C11H19N3Si

Harmonic vibrations (cm^-1): 56, 68, 98, 108, 130, 146, 148, 164, 172, 184, 197, 212, 225, 236, 246, 262, 289, 327, 360, 388, 448, 508, 518, 567, 627, 650, 667, 686, 704, 708, 730, 765, 779, 780, 819, 832, 866, 871, 873, 909, 939, 950, 951, 1002, 1040, 1050, 1064, 1098, 1145, 1149, 1183, 1197, 1237, 1256, 1272, 1288, 1290, 1296, 1308, 1316, 1368, 1370, 1415, 1420, 1438, 1456, 1462, 1465, 1468, 1472, 1481, 1500, 1501, 1511, 1521, 1569, 1629, 2967, 3000, 3026, 3026, 3031, 3036, 3040, 3066, 3104, 3106, 3109, 3111, 3113, 3114, 3123, 3124, 3126, 3131, 3187
Zero-point energy: 7.745 eV
Entropy at 298.15 K (vibrations below 60 cm^-1 counted as 60): 541.9 J/(mol K)
Rotational constants (GHz): 0.779, 0.461, 0.337

34
C11H19N3Si
H -0.4349 -4.0088 1.5226
C -0.2104 -0.5587 -0.4738
C -2.4947 2.2821 -0.3847
H 2.2483 0.4946 0.4749
C -0.7866 -3.2199 0.8553
C 0.7102 0.5582 -1.0478
H 2.8394 -1.6942 0.0617
Si 0.4450 -1.8233 0.7825
H -0.9480 -3.6646 -0.1282
C -1.4532 1.4602 -0.7223
C -0.2955 1.5682 -1.6730
C 0.2048 2.9807 -1.9223
H 2.1707 2.0216 -0.3894
C 2.0756 -2.4693 0.1298
H 1.9490 -2.9008 -0.8649
H 0.9014 -1.8714 3.1961
H -0.5547 3.5698 -2.4358
H -0.6271 1.1412 -2.6269
H -1.7448 -2.8570 1.2264
N -2.3150 -0.1227 0.8447
H 1.4188 -0.3230 2.5336
H 0.9518 1.6332 0.8260
C 1.5679 1.2160 0.0270
H 1.0965 2.9714 -2.5484
H -0.2987 -0.6405 2.8125
C -1.4108 0.2406 -0.0509
C 0.6420 -1.0849 2.4848
N -3.3144 0.7294 1.1189
H 2.4600 -3.2558 0.7814
N -3.4061 1.8986 0.5348
H 1.3615 0.1524 -1.8231
H -2.6542 3.2645 -0.8087
H -0.5413 -1.1754 -1.3233
H 0.4473 3.4875 -0.9895

C[C@H]1[C@H](C)c2cnnnc2[C@@H]1[Si](C)(C)C, C11H19N3Si

Harmonic vibrations (cm^-1): 38, 47, 78, 116, 125, 154, 165, 171, 180, 190, 204, 219, 226, 231, 237, 244, 262, 304, 340, 398, 438, 477, 501, 544, 628, 647, 659, 682, 702, 705, 724, 764, 778, 798, 820, 850, 869, 871, 877, 919, 938, 951, 964, 984, 1033, 1079, 1096, 1115, 1127, 1154, 1175, 1204, 1232, 1270, 1276, 1287, 1288, 1295, 1306, 1344, 1367, 1374, 1412, 1418, 1434, 1456, 1462, 1464, 1468, 1473, 1481, 1502, 1503, 1507, 1512, 1569, 1623, 2988, 3000, 3006, 3024, 3026, 3028, 3032, 3035, 3102, 3104, 3105, 3107, 3110, 3113, 3116, 3117, 3126, 3128, 3185
Zero-point energy: 7.735 eV
Entropy at 298.15 K (vibrations below 60 cm^-1 counted as 60): 545.1 J/(mol K)
Rotational constants (GHz): 0.712, 0.488, 0.337

34
C11H19N3Si
C -0.6037 -0.2203 0.4412
C -1.0463 1.4853 -1.1823
N -1.3330 3.7492 -0.5564
N -1.2031 3.4312 0.7108
H -0.7131 1.0249 -3.9849
C -0.2993 -0.7677 -0.9807
C 1.3689 -2.2415 1.6386
H -0.1184 -0.6200 -3.7889
C -0.7570 -2.1996 -1.1975
H 3.0136 0.5324 1.9863
C -1.2628 2.7996 -1.5099
H 0.7835 -0.7119 -1.1484
H 0.8030 0.7341 -3.1274
C -0.8927 1.2274 0.1755
H 2.5519 0.5016 0.2880
H -0.2591 -2.8868 -0.5160
H -0.5475 -2.5290 -2.2157
H -1.8326 -2.2801 -1.0315
C -0.9518 0.2204 -1.9827
C 2.1790 0.6783 1.2987
H 0.8893 -0.2361 4.1818
H -1.5176 -0.6888 0.8289
H 0.5662 -2.9506 1.8471
C -0.2027 0.3494 -3.2989
H -1.3862 3.1571 -2.5236
H -1.9737 -0.1225 -2.1850
H -0.7125 -0.7799 3.6836
N -0.9737 2.1735 1.1021
H 1.7899 -2.4828 0.6615
H 2.1516 -2.4027 2.3821
H -0.2587 0.9151 3.4783
H 1.8668 1.7208 1.3687
C 0.1097 -0.1091 3.4288
Si 0.7720 -0.4710 1.7279

COC(=O)CO/C=C\Cl, C5H7ClO3

Harmonic vibrations (cm^-1): 21, 40, 96, 137, 144, 164, 220, 290, 351, 450, 464, 582, 673, 705, 739, 799, 876, 909, 1000, 1036, 1074, 1186, 1194, 1219, 1240, 1268, 1325, 1375, 1418, 1481, 1483, 1498, 1509, 1708, 1821, 3038, 3069, 3136, 3153, 3187, 3189, 3254
Zero-point energy: 3.256 eV
Entropy at 298.15 K (vibrations below 60 cm^-1 counted as 60): 418.4 J/(mol K)
Rotational constants (GHz): 5.294, 0.494, 0.478

16
C5H7ClO3
O -1.6272 -0.2003 0.4969
H -3.3643 0.1302 -2.3243
H -0.3334 -0.8300 1.8996
C -1.9368 -0.2125 -0.8222
H 2.9824 1.4784 0.8142
Cl -4.4108 0.6341 -0.2311
C -3.1390 0.1345 -1.2726
H -1.1602 -0.5046 -1.5165
H 3.2072 0.4326 -0.5979
C 3.0848 0.4495 0.4816
O 0.6690 1.1268 -0.3316
C 0.7736 0.1589 0.3698
O 1.9278 -0.3093 0.8603
H 3.9217 -0.0330 0.9715
H -0.2256 -1.7244 0.3841
C -0.3693 -0.7311 0.8181

CCC[C@@H](C#N)CC=O, C7H11NO

Harmonic vibrations (cm^-1): 53, 80, 92, 119, 132, 185, 232, 243, 248, 350, 387, 537, 566, 700, 732, 750, 830, 901, 917, 936, 1018, 1062, 1084, 1105, 1142, 1160, 1226, 1255, 1284, 1335, 1341, 1374, 1392, 1410, 1417, 1421, 1456, 1492, 1502, 1510, 1518, 1785, 2292, 2944, 3025, 3033, 3035, 3038, 3060, 3070, 3082, 3088, 3111, 3122
Zero-point energy: 4.598 eV
Entropy at 298.15 K (vibrations below 60 cm^-1 counted as 60): 422.8 J/(mol K)
Rotational constants (GHz): 2.901, 0.838, 0.718

20
C7H11NO
H 0.5731 -0.9126 3.7939
H 0.3912 1.2766 0.7555
C -0.5588 -1.4003 -1.0881
H 1.1866 -0.2935 -0.9980
C 0.4157 -0.6809 1.6438
H -0.8730 -0.0576 3.2668
O 0.9162 -0.1579 -3.5358
N -1.1414 -2.3836 -1.2637
C 0.1896 -0.1977 3.0684
H -0.0003 1.9124 -1.5281
C -0.1074 0.3137 0.6187
H -1.1756 0.4825 0.7776
H -1.4563 0.9920 -1.8270
C 0.1212 -0.1248 -0.8309
H -0.0744 -1.6448 1.4963
C -0.3660 0.9250 -1.8262
H 1.4826 -0.8429 1.4722
C 0.1079 0.6847 -3.2354
H -0.3201 1.3536 -4.0014
H 0.6893 0.7558 3.2416

C=C(OC)c1nc([C@@H](N)B(O)OC(=O)O)n[nH]1, C7H11BN4O5

Harmonic vibrations (cm^-1): 16, 31, 52, 63, 86, 100, 103, 114, 130, 187, 215, 254, 256, 273, 305, 346, 358, 416, 420, 463, 512, 530, 546, 562, 607, 628, 661, 714, 725, 747, 767, 788, 797, 811, 843, 850, 922, 944, 964, 1027, 1048, 1090, 1105, 1124, 1152, 1177, 1186, 1205, 1216, 1229, 1250, 1327, 1345, 1387, 1393, 1413, 1429, 1447, 1471, 1487, 1503, 1511, 1518, 1592, 1665, 1702, 1853, 3032, 3080, 3104, 3168, 3190, 3290, 3491, 3576, 3672, 3706, 3806
Zero-point energy: 5.770 eV
Entropy at 298.15 K (vibrations below 60 cm^-1 counted as 60): 552.0 J/(mol K)
Rotational constants (GHz): 0.908, 0.280, 0.248

28
C7H11BN4O5
H -1.3581 3.4257 -0.7344
O 2.5591 0.4440 1.5380
H -0.7989 -4.5577 1.6091
C -0.8154 -2.3110 0.1937
N -0.6838 3.3220 -1.4841
C -0.2250 1.1293 -0.3871
C -1.7515 -4.0431 1.4798
H 0.2705 -2.6915 -1.5285
H -2.2873 -4.4731 0.6330
C 2.5754 1.1779 0.5967
H 0.8522 1.9867 -1.9662
N -0.9442 1.2497 0.7206
H 2.9598 -0.1439 -0.6567
O 2.3231 2.4916 0.6515
H -2.3474 -4.1376 2.3805
H 0.7052 4.7444 -0.7685
C -0.2775 -3.1323 -0.7120
H -1.7523 -0.2796 1.8392
O -1.5458 -2.6542 1.2862
O 1.4176 4.4550 -0.1798
C 0.3369 2.3375 -1.0708
C -0.6793 -0.8579 0.1163
O 2.8955 0.8175 -0.6571
H -0.3730 -4.2035 -0.6581
N -1.2295 -0.0329 1.0181
N -0.0338 -0.1533 -0.8004
H -1.1995 2.9762 -2.2826
B 1.4069 3.1142 -0.1762

O=C(Oc1ncsn1)[C@H]1CC[C@@H](S(=O)(=O)N[C@@H]2CCCS2)CC1, C13H19N3O4S3

Harmonic vibrations (cm^-1): 14, 20, 26, 34, 37, 48, 68, 80, 94, 132, 144, 159, 187, 230, 242, 261, 265, 290, 308, 339, 350, 384, 391, 427, 447, 468, 470, 494, 510, 525, 537, 546, 554, 614, 633, 646, 696, 708, 713, 736, 776, 809, 832, 852, 852, 860, 865, 875, 889, 900, 907, 926, 933, 936, 958, 991, 1004, 1031, 1047, 1059, 1066, 1097, 1107, 1118, 1133, 1140, 1154, 1187, 1192, 1199, 1210, 1228, 1241, 1258, 1275, 1291, 1302, 1311, 1319, 1323, 1339, 1343, 1353, 1369, 1373, 1376, 1379, 1398, 1400, 1409, 1431, 1466, 1485, 1487, 1492, 1498, 1499, 1508, 1513, 1536, 1826, 3024, 3035, 3037, 3040, 3043, 3051, 3052, 3056, 3068, 3103, 3105, 3107, 3110, 3113, 3116, 3119, 3132, 3236, 3568
Zero-point energy: 9.043 eV
Entropy at 298.15 K (vibrations below 60 cm^-1 counted as 60): 650.7 J/(mol K)
Rotational constants (GHz): 0.597, 0.083, 0.078

42
C13H19N3O4S3
C -0.3077 0.8364 1.9267
C -1.7530 -0.5505 -0.2362
C 3.2302 3.4934 -2.1589
N -2.7652 -3.8129 2.6298
H 4.3395 3.1676 -3.9947
C 0.4383 0.0291 0.8652
H -2.2958 -0.5523 -1.1801
C -2.4968 0.2839 0.8021
H 0.2406 0.7973 2.8666
H -2.2689 1.0126 2.8080
C -1.7362 0.3378 2.1320
S 1.8673 2.5675 -1.3821
H 2.9744 4.5495 -2.1686
H 0.5756 -0.9982 1.2032
C 3.3760 2.9062 -3.5583
H -0.3561 1.8827 1.6154
H 4.1398 3.3551 -1.5773
H -3.4987 -0.1111 0.9557
N -3.5627 -2.9420 4.6305
O 0.8396 -2.1822 -1.1931
C 3.2085 1.4051 -3.4041
N 1.9074 -0.1344 -1.9991
H -1.6717 -1.5888 0.0981
O -3.0154 -1.5022 2.9114
H 1.4240 0.4700 0.7127
C -2.9844 -4.8994 3.3212
O -0.2894 -0.7673 -2.9088
C -3.1051 -2.7619 3.4218
H -2.6015 1.3076 0.4348
H -2.8027 -5.8945 2.9469
H 2.5921 3.3024 -4.2052
H 3.1463 0.8783 -4.3550
C -0.3503 0.0210 -0.4397
C -1.7357 -1.0007 2.8306
H -0.4316 1.0363 -0.8435
S 0.4863 -0.9027 -1.7164
O -0.7961 -1.5740 3.2967
H 4.0510 0.9924 -2.8436
H 1.0564 1.2399 -3.2435
H 2.5948 -0.3059 -1.2780
S -3.5957 -4.5673 4.8788
C 1.9325 1.1760 -2.6023